Bond dissociation enthalpies, calculated (isolated molecules, 298.15 K, from a machine-learned potential, ±0.02 eV):

C=C(COC=CCF)P(C)C

bond: radicals formed; bond dissociation enthalpy (eV)
- C-O: [CH2]C(=C)P(C)C + [O]C=CCF; 2.221
- C-P: C=C(COC=CCF)[P]C + [CH3] (methyl radical); 3.058
- C-P: C=[C]COC=CCF + C[P]C; 3.571
- C-H: C=C([CH]OC=CCF)P(C)C + [H] (hydrogen atom); 3.601
- C-H: C=C(COC=C[CH]F)P(C)C + [H] (hydrogen atom); 3.701
- C-C: C=[C]P(C)C + [CH2]OC=CCF; 3.901
- C-F: [CH2]C=COCC(=C)P(C)C + [F] (fluorine atom); 4.184
- C-H: [CH2]P(C)C(=C)COC=CCF + [H] (hydrogen atom); 4.231
- C-O: C=C(C[O])P(C)C + [CH]=CCF; 4.405
- C-C: [CH]=COCC(=C)P(C)C + [CH2]F; 4.498
- C-H: [CH]=C(COC=CCF)P(C)C + [H] (hydrogen atom); 4.716
- C-H: C=C(CO[C]=CCF)P(C)C + [H] (hydrogen atom); 4.817
- C-H: C=C(COC=[C]CF)P(C)C + [H] (hydrogen atom); 4.831

C=C(COC=CCN)OC

- C-O: [CH2]C(=C)OC + NCC=C[O]; 2.196
- C-O: C=C([O])COC=CCN + [CH3] (methyl radical); 2.716
- C-N: [CH2]C=COCC(=C)OC + [NH2] (amino radical); 3.029
- C-H: C=C(COC=C[CH]N)OC + [H] (hydrogen atom); 3.464
- C-H: C=C([CH]OC=CCN)OC + [H] (hydrogen atom); 3.809
- C-C: [CH]=COCC(=C)OC + [CH2]N; 4.119
- C-H: [CH2]OC(=C)COC=CCN + [H] (hydrogen atom); 4.289
- C-C: C=[C]OC + [CH2]OC=CCN; 4.308
- C-O: C=C(C[O])OC + [CH]=CCN; 4.332
- N-H: C=C(COC=CC[NH])OC + [H] (hydrogen atom); 4.371
- C-O: C=[C]COC=CCN + C[O] (methoxy radical); 4.401
- C-H: C=C(CO[C]=CCN)OC + [H] (hydrogen atom); 4.770
- C-H: C=C(COC=[C]CN)OC + [H] (hydrogen atom); 4.816
- C-H: [CH]=C(COC=CCN)OC + [H] (hydrogen atom); 4.925

C=C(COC=CCO)C1CO1

- C-O: [CH2]C(=C)C1CO1 + [O]C=CCO; 2.168
- C-H: C=C(COC=C[CH]O)C1CO1 + [H] (hydrogen atom); 3.339
- C-O: [CH2]C=COCC(=C)C1CO1 + [OH] (hydroxyl radical); 3.390
- C-H: C=C([CH]OC=CCO)C1CO1 + [H] (hydrogen atom); 3.647
- C-H: C=C(COC=CCO)[C]1CO1 + [H] (hydrogen atom); 4.083
- C-C: C=[C]C1CO1 + [CH2]OC=CCO; 4.245
- C-C: [CH]=COCC(=C)C1CO1 + [CH2]O; 4.279
- C-O: C=C(C[O])C1CO1 + [CH]=CCO; 4.391
- C-H: C=C(COC=CCO)C1[CH]O1 + [H] (hydrogen atom); 4.537
- O-H: C=C(COC=CC[O])C1CO1 + [H] (hydrogen atom); 4.582
- C-C: C=[C]COC=CCO + [CH]1CO1; 4.623
- C-H: C=C(CO[C]=CCO)C1CO1 + [H] (hydrogen atom); 4.731
- C-H: C=C(COC=[C]CO)C1CO1 + [H] (hydrogen atom); 4.812
- C-H: [CH]=C(COC=CCO)C1CO1 + [H] (hydrogen atom); 4.899

C=C(COC=CCO)[N+](=O)[O-]

- C-O: [CH2]C(=C)[N+](=O)[O-] + [O]C=CCO; 2.171
- C-N: C=[C]COC=CCO + O=[N+][O-]; 3.045
- C-O: [CH2]C=COCC(=C)[N+](=O)[O-] + [OH] (hydroxyl radical); 3.421
- C-H: C=C(COC=C[CH]O)[N+](=O)[O-] + [H] (hydrogen atom); 3.443
- C-H: C=C([CH]OC=CCO)[N+](=O)[O-] + [H] (hydrogen atom); 3.674
- C-C: [CH]=COCC(=C)[N+](=O)[O-] + [CH2]O; 4.289
- C-O: C=C(C[O])[N+](=O)[O-] + [CH]=CCO; 4.380
- C-C: C=[C][N+](=O)[O-] + [CH2]OC=CCO; 4.573
- O-H: C=C(COC=CC[O])[N+](=O)[O-] + [H] (hydrogen atom); 4.599
- C-H: C=C(CO[C]=CCO)[N+](=O)[O-] + [H] (hydrogen atom); 4.784
- C-H: C=C(COC=[C]CO)[N+](=O)[O-] + [H] (hydrogen atom); 4.818
- C-H: [CH]=C(COC=CCO)[N+](=O)[O-] + [H] (hydrogen atom); 4.993

C=C(COC=CCOC)c1ccc(Cl)cc1

- C-O: [CH2]C(=C)c1ccc(Cl)cc1 + COCC=C[O]; 2.189
- C-O: [CH2]C=COCC(=C)c1ccc(Cl)cc1 + C[O] (methoxy radical); 3.080
- C-H: C=C(COC=C[CH]OC)c1ccc(Cl)cc1 + [H] (hydrogen atom); 3.533
- C-O: C=C(COC=CC[O])c1ccc(Cl)cc1 + [CH3] (methyl radical); 3.675
- C-H: C=C([CH]OC=CCOC)c1ccc(Cl)cc1 + [H] (hydrogen atom); 3.718
- C-C: C=[C]c1ccc(Cl)cc1 + [CH2]OC=CCOC; 3.971
- C-H: [CH2]OCC=COCC(=C)c1ccc(Cl)cc1 + [H] (hydrogen atom); 4.170
- C-Cl: C=C(COC=CCOC)c1cc[c]cc1 + [Cl] (chlorine atom); 4.217
- C-C: [CH]=COCC(=C)c1ccc(Cl)cc1 + [CH2]OC; 4.291
- C-O: C=C(C[O])c1ccc(Cl)cc1 + [CH]=CCOC; 4.440
- C-H: C=C(CO[C]=CCOC)c1ccc(Cl)cc1 + [H] (hydrogen atom); 4.700
- C-H: C=C(COC=[C]COC)c1ccc(Cl)cc1 + [H] (hydrogen atom); 4.786
- C-H: [CH]=C(COC=CCOC)c1ccc(Cl)cc1 + [H] (hydrogen atom); 4.846
- C-H: C=C(COC=CCOC)c1[c]cc(Cl)cc1 + [H] (hydrogen atom); 4.864
- C-H: C=C(COC=CCOC)c1c[c]c(Cl)cc1 + [H] (hydrogen atom); 4.963
- C-C: C=[C]COC=CCOC + Clc1cc[c]cc1; 5.025

C=C(COC=CCOC)c1ccc(N)cc1

- C-O: [CH2]C(=C)c1ccc(N)cc1 + COCC=C[O]; 2.167
- C-O: [CH2]C=COCC(=C)c1ccc(N)cc1 + C[O] (methoxy radical); 3.029
- C-H: C=C(COC=C[CH]OC)c1ccc(N)cc1 + [H] (hydrogen atom); 3.586
- C-H: C=C([CH]OC=CCOC)c1ccc(N)cc1 + [H] (hydrogen atom); 3.622
- C-O: C=C(COC=CC[O])c1ccc(N)cc1 + [CH3] (methyl radical); 3.640
- N-H: C=C(COC=CCOC)c1ccc([NH])cc1 + [H] (hydrogen atom); 3.881
- C-C: C=[C]c1ccc(N)cc1 + [CH2]OC=CCOC; 3.941
- C-H: [CH2]OCC=COCC(=C)c1ccc(N)cc1 + [H] (hydrogen atom); 4.129
- C-C: [CH]=COCC(=C)c1ccc(N)cc1 + [CH2]OC; 4.268
- C-O: C=C(C[O])c1ccc(N)cc1 + [CH]=CCOC; 4.379
- C-N: C=C(COC=CCOC)c1cc[c]cc1 + [NH2] (amino radical); 4.504
- C-H: C=C(CO[C]=CCOC)c1ccc(N)cc1 + [H] (hydrogen atom); 4.703
- C-H: C=C(COC=[C]COC)c1ccc(N)cc1 + [H] (hydrogen atom); 4.797
- C-H: C=C(COC=CCOC)c1[c]cc(N)cc1 + [H] (hydrogen atom); 4.822
- C-H: [CH]=C(COC=CCOC)c1ccc(N)cc1 + [H] (hydrogen atom); 4.881
- C-H: C=C(COC=CCOC)c1c[c]c(N)cc1 + [H] (hydrogen atom); 4.906
- C-C: C=[C]COC=CCOC + Nc1cc[c]cc1; 5.017

C=C(COC=CCOC)c1ccncc1

- C-O: [CH2]C(=C)c1ccncc1 + COCC=C[O]; 2.175
- C-O: [CH2]C=COCC(=C)c1ccncc1 + C[O] (methoxy radical); 3.051
- C-H: C=C(COC=C[CH]OC)c1ccncc1 + [H] (hydrogen atom); 3.611
- C-H: C=C([CH]OC=CCOC)c1ccncc1 + [H] (hydrogen atom); 3.631
- C-O: C=C(COC=CC[O])c1ccncc1 + [CH3] (methyl radical); 3.675
- C-C: C=[C]c1ccncc1 + [CH2]OC=CCOC; 3.985
- C-H: [CH2]OCC=COCC(=C)c1ccncc1 + [H] (hydrogen atom); 4.200
- C-C: [CH]=COCC(=C)c1ccncc1 + [CH2]OC; 4.286
- C-O: C=C(C[O])c1ccncc1 + [CH]=CCOC; 4.431
- C-H: C=C(COC=CCOC)c1c[c]ncc1 + [H] (hydrogen atom); 4.661
- C-H: C=C(CO[C]=CCOC)c1ccncc1 + [H] (hydrogen atom); 4.689
- C-H: C=C(COC=[C]COC)c1ccncc1 + [H] (hydrogen atom); 4.823
- C-H: [CH]=C(COC=CCOC)c1ccncc1 + [H] (hydrogen atom); 4.876
- C-H: C=C(COC=CCOC)c1[c]cncc1 + [H] (hydrogen atom); 4.882
- C-C: C=[C]COC=CCOC + [c]1ccncc1; 4.964

C=C(COC=CCl)c1ccc(C)cc1

- C-O: [CH2]C(=C)c1ccc(C)cc1 + [O]C=CCl; 2.009
- C-H: C=C([CH]OC=CCl)c1ccc(C)cc1 + [H] (hydrogen atom); 3.655
- C-H: [CH2]c1ccc(C(=C)COC=CCl)cc1 + [H] (hydrogen atom); 3.869
- C-C: C=[C]c1ccc(C)cc1 + [CH2]OC=CCl; 3.948
- C-Cl: [CH]=COCC(=C)c1ccc(C)cc1 + [Cl] (chlorine atom); 4.076
- C-O: C=C(C[O])c1ccc(C)cc1 + [CH]=CCl; 4.316
- C-C: C=C(COC=CCl)c1cc[c]cc1 + [CH3] (methyl radical); 4.495
- C-H: C=C(CO[C]=CCl)c1ccc(C)cc1 + [H] (hydrogen atom); 4.666
- C-H: C=C(COC=[C]Cl)c1ccc(C)cc1 + [H] (hydrogen atom); 4.775
- C-H: C=C(COC=CCl)c1[c]cc(C)cc1 + [H] (hydrogen atom); 4.832
- C-H: [CH]=C(COC=CCl)c1ccc(C)cc1 + [H] (hydrogen atom); 4.870
- C-H: C=C(COC=CCl)c1c[c]c(C)cc1 + [H] (hydrogen atom); 4.877
- C-C: C=[C]COC=CCl + Cc1cc[c]cc1; 4.966